**Conformers of CS[C@@H]1CC[C@]2(C)C[C@@H](S(N)(=O)=O)[C@@H](C#N)[C@@H]2C1, computed (gas phase, atoms numbered as in the SMILES, hydrogens last, ±0.1 kcal/mol)**

conformer	shape	ΔE (kcal/mol)
1	C1-S2-C3-C4 -170°; C8-C9-S10-N11 57°; C9-S10-N11-H33 -131°; S2 on C3 equatorial; C7 on C6 equatorial; C8 on C6 axial; C14 on C17 equatorial	0.00
2	C1-S2-C3-C4 -69°; C8-C9-S10-N11 57°; C9-S10-N11-H33 -131°; S2 on C3 equatorial; C7 on C6 equatorial; C8 on C6 axial; C14 on C17 equatorial	0.07
3	C1-S2-C3-C4 63°; C8-C9-S10-N11 57°; C9-S10-N11-H33 -130°; S2 on C3 equatorial; C7 on C6 equatorial; C8 on C6 axial; C14 on C17 equatorial	0.69
4	C1-S2-C3-C4 -166°; C8-C9-S10-N11 -169°; C9-S10-N11-H33 -98°	1.24
5	C1-S2-C3-C4 57°; C8-C9-S10-N11 172°; C9-S10-N11-H33 -105°; S2 on C3 equatorial; C7 on C6 equatorial; C8 on C6 axial; C14 on C17 equatorial	1.25